Calculated conformers (gas phase, atoms numbered as in the SMILES, hydrogens last, machine-learned potential, ±0.4 kJ/mol):

[SiH3]C[C@H](Br)C1CC1:

conformer: shape, energy above the lowest (kJ/mol)
1: Si1-C2-C3-Br4 -177°; C2-C3-C5-C6 -162°, 0.00
2: Si1-C2-C3-Br4 -59°; C2-C3-C5-C6 -88°, 2.61
3: Si1-C2-C3-Br4 64°; C2-C3-C5-C6 -86°, 5.51
4: Si1-C2-C3-Br4 -57°; C2-C3-C5-C6 -33°, 8.43
5: Si1-C2-C3-Br4 70°; C2-C3-C5-C6 87°, 9.05

[SiH3]C[C@H](Br)c1ccco1:

1: Si1-C2-C3-Br4 -178°; C2-C3-C5-C6 -131°, 0.00
2: Si1-C2-C3-Br4 -170°; C2-C3-C5-C6 20°, 3.28
3: Si1-C2-C3-Br4 -58°; C2-C3-C5-C6 15°, 4.24
4: Si1-C2-C3-Br4 -57°; C2-C3-C5-C6 -134°, 4.41
5: Si1-C2-C3-Br4 69°; C2-C3-C5-C6 -126°, 8.09